Computed bonds broken and formed (isolated molecules, 298.15 K, bond dissociation enthalpies in kcal/mol, ±0.5 kcal/mol):

C=C(COC=CCO)C1CO1 + hydrogen bromide (Br) -> bromooxirane (BrC1CO1) + C=CCOC=CCO; broken C-C in C=C(COC=CCO)C1CO1 106.6, Br-H in hydrogen bromide (Br) 87.2; formed C-Br in bromooxirane (BrC1CO1) 74.2, C-H in C=CCOC=CCO 109.5; ΔH 193.8 - 183.7 = 10.1 kcal/mol

C=C(COC=CCO)[N+](=O)[O-] + ammonia (N) -> C=C(COC=CN)[N+](=O)[O-] + methanol (CO); broken C-C in C=C(COC=CCO)[N+](=O)[O-] 98.9, N-H in ammonia (N) 107.2; formed C-N in C=C(COC=CN)[N+](=O)[O-] 102.0, C-H in methanol (CO) 96.0; ΔH 206.1 - 198.0 = 8.1 kcal/mol

C=C(COC=CCOC)c1ccc(Cl)cc1 + hydrogen fluoride (F) -> Fc1ccc(Cl)cc1 + C=CCOC=CCOC; broken C-C in C=C(COC=CCOC)c1ccc(Cl)cc1 115.9, F-H in hydrogen fluoride (F) 136.3; formed C-F in Fc1ccc(Cl)cc1 126.4, C-H in C=CCOC=CCOC 109.6; ΔH 252.2 - 236.0 = 16.2 kcal/mol